Vibrations, calculated (gas phase, harmonic)

CCc1cc(S(N)(=O)=O)c2n[nH]nc2c1, C8H10N4O2S

Harmonic vibrations (cm^-1): 45, 50, 89, 107, 121, 174, 207, 217, 250, 267, 311, 322, 349, 398, 410, 465, 494, 509, 541, 603, 621, 631, 651, 672, 716, 791, 796, 822, 875, 891, 920, 939, 986, 1001, 1022, 1085, 1093, 1099, 1165, 1189, 1195, 1238, 1246, 1282, 1329, 1339, 1361, 1410, 1415, 1417, 1479, 1492, 1495, 1506, 1514, 1543, 1580, 1598, 1674, 3040, 3043, 3088, 3121, 3124, 3190, 3199, 3541, 3656, 3664
Zero-point energy: 5.187 eV
Entropy at 298.15 K (vibrations below 60 cm^-1 counted as 60): 485.3 J/(mol K)
Rotational constants (GHz): 0.682, 0.507, 0.317

CN(C)c1cc(NC(=O)[C@H]2CCCCNC2)ccc1O, C15H23N3O2

Harmonic vibrations (cm^-1): 15, 27, 37, 53, 60, 103, 130, 134, 150, 182, 209, 218, 248, 261, 276, 288, 322, 325, 332, 361, 373, 395, 404, 450, 470, 487, 504, 529, 540, 566, 571, 631, 666, 678, 704, 737, 751, 761, 817, 823, 826, 837, 871, 889, 917, 919, 931, 943, 963, 992, 1009, 1028, 1059, 1069, 1086, 1115, 1122, 1127, 1141, 1157, 1185, 1194, 1215, 1229, 1231, 1232, 1258, 1268, 1273, 1286, 1305, 1318, 1322, 1340, 1345, 1350, 1379, 1385, 1393, 1398, 1408, 1410, 1444, 1464, 1475, 1482, 1491, 1495, 1499, 1502, 1504, 1508, 1511, 1518, 1528, 1544, 1574, 1658, 1667, 1732, 2985, 2990, 2998, 3009, 3023, 3031, 3039, 3055, 3062, 3064, 3072, 3077, 3084, 3087, 3089, 3128, 3138, 3167, 3209, 3250, 3544, 3635, 3649
Zero-point energy: 10.185 eV
Entropy at 298.15 K (vibrations below 60 cm^-1 counted as 60): 596.2 J/(mol K)
Rotational constants (GHz): 0.849, 0.135, 0.125

O=[N+]([O-])[C@H](F)c1ccccc1, C7H6FNO2

Harmonic vibrations (cm^-1): 27, 53, 94, 208, 240, 314, 372, 407, 470, 497, 622, 626, 697, 710, 740, 802, 860, 879, 920, 953, 993, 1014, 1019, 1049, 1099, 1161, 1178, 1201, 1237, 1310, 1326, 1356, 1386, 1405, 1494, 1535, 1637, 1640, 1656, 3138, 3185, 3192, 3201, 3210, 3216
Zero-point energy: 3.368 eV
Entropy at 298.15 K (vibrations below 60 cm^-1 counted as 60): 398.9 J/(mol K)
Rotational constants (GHz): 2.150, 0.781, 0.700